Computed tautomers (gas phase, 298.15 K, ±0.013 to 0.03 eV):

tautomer A: tautomer B, ΔH (A to B) (eV), ΔG (A to B) (eV)
- O=C(O)C=CO: O=CC=C(O)O, 0.329, 0.337
- O=C(O)C=CO: O=CCC(=O)O, 0.170, 0.096
- CCCC=CC(=O)COC(C)=O: C=C(O)OCC(=O)CC=CCC, 1.235, 1.269
- CCCC=CC(=O)COC(C)=O: CCC=CCC(=O)COC(C)=O, 0.064, 0.070
- CCCC=CC(=O)COC(C)=O: C=C(O)OCC(=O)C=CCCC, 1.170, 1.189
- CCCC=CC(=O)COC(C)=O: C=C(O)OC=C(O)CC=CCC, 1.577, 1.599
- CSCOC(=O)NCC#N: CSCOC(O)=NCC#N, 0.752, 0.758
- CC(=O)OC1CCC(=O)C(C(C)(C)C)C1: C=C(O)OC1CC=C(O)C(C(C)(C)C)C1, 1.606, 1.641
- CC(=O)OC1CCC(=O)C(C(C)(C)C)C1: CC(=O)OC1CC=C(O)C(C(C)(C)C)C1, 0.470, 0.473
- CC(=O)OC1CCC(=O)C(C(C)(C)C)C1: CC(=O)OC1CCC(O)=C(C(C)(C)C)C1, 0.511, 0.493
- CC(=O)OC1CCC(=O)C(C(C)(C)C)C1: C=C(O)OC1CCC(=O)C(C(C)(C)C)C1, 1.158, 1.184
- COC(=O)c1cccc(NC[N+](=O)[O-])c1: COC(=O)c1cccc(NC=[N+]([O-])O)c1, 0.429, 0.390
- Sc1coc(S)n1: S=C1N=C(S)CO1, 0.060, 0.093
- Sc1coc(S)n1: S=C1COC(=S)N1, -0.460, -0.417
- Sc1coc(S)n1: S=C1COC(S)=N1, 0.037, 0.070
- Sc1coc(S)n1: S=c1[nH]c(S)co1, -0.086, -0.059
- O=[N+]([O-])CC=Cc1cccc([N+](=O)[O-])c1: O=[N+]([O-])c1cccc(C=CC=[N+]([O-])O)c1, 0.207, 0.213